Calculated bond lengths and angles (gas phase, atoms numbered as in the SMILES, hydrogens last)

CO[C@H]1CC[C@@H]1c1ccc(F)cc1:

bond: length (Å)
- C1-O2: 1.413
- O2-C3: 1.396
- C3-C4: 1.528
- C4-C5: 1.544
- C5-C6: 1.551
- C6-C7: 1.495
- C7:C8: 1.397
- C8:C9: 1.389
- C9:C10: 1.383
- C10-F11: 1.344
- C10:C12: 1.382
- C12:C13: 1.391
- C6-C3: 1.553
- C13:C7: 1.395

angle: value (degrees)
- C1-O2-C3: 111.8
- O2-C3-C4: 115.4
- O2-C3-C6: 119.0
- C4-C3-C6: 89.1
- C3-C4-C5: 87.7
- C4-C5-C6: 88.6
- C5-C6-C7: 120.3
- C5-C6-C3: 86.6
- C7-C6-C3: 120.7
- C6-C7-C8: 121.0
- C6-C7-C13: 120.8
- C8-C7-C13: 118.2
- C7-C8-C9: 121.3
- C8-C9-C10: 118.5

C/N=N/CS(C)(=O)=O:

bond: length (Å)
- C1-N2: 1.457
- N2=N3: 1.240
- N3-C4: 1.457
- C4-S5: 1.790
- S5-C6: 1.763
- S5=O7: 1.431
- S5=O8: 1.432

angle: value (degrees)
- C1-N2-N3: 112.6
- N2-N3-C4: 111.7
- N3-C4-S5: 109.4
- C4-S5-C6: 103.5
- C4-S5-O7: 107.7
- C4-S5-O8: 106.5
- C6-S5-O7: 108.2
- C6-S5-O8: 108.9
- O7-S5-O8: 120.7

N[C@H]1C[C@H](C=O)CC[C@]1(N)CCO:

bond: length (Å)
- N1-C2: 1.465
- C2-C3: 1.523
- C3-C4: 1.522
- C4-C5: 1.511
- C5=O6: 1.207
- C4-C7: 1.530
- C7-C8: 1.526
- C8-C9: 1.530
- C9-N10: 1.472
- C9-C11: 1.536
- C11-C12: 1.523
- C12-O13: 1.412
- C9-C2: 1.547

angle: value (degrees)
- N1-C2-C3: 108.3
- N1-C2-C9: 109.5
- C3-C2-C9: 112.1
- C2-C3-C4: 112.5
- C3-C4-C5: 112.7
- C3-C4-C7: 111.7
- C5-C4-C7: 110.1
- C4-C5-O6: 125.2
- C4-C7-C8: 111.7
- C7-C8-C9: 113.4
- C8-C9-N10: 109.2
- C8-C9-C11: 110.6
- C8-C9-C2: 108.8
- N10-C9-C11: 107.6

CC(=O)CC[C@H](O)c1ccccc1:

bond: length (Å)
- C1-C2: 1.504
- C2=O3: 1.215
- C2-C4: 1.512
- C4-C5: 1.522
- C5-C6: 1.532
- C6-O7: 1.413
- C6-C8: 1.511
- C8:C9: 1.395
- C9:C10: 1.389
- C10:C11: 1.392
- C11:C12: 1.389
- C12:C13: 1.393
- C13:C8: 1.392

angle: value (degrees)
- C1-C2-O3: 121.3
- C1-C2-C4: 116.2
- O3-C2-C4: 122.5
- C2-C4-C5: 114.7
- C4-C5-C6: 114.0
- C5-C6-O7: 111.8
- C5-C6-C8: 111.3
- O7-C6-C8: 109.0
- C6-C8-C9: 119.4
- C6-C8-C13: 121.6
- C9-C8-C13: 119.0
- C8-C9-C10: 120.7
- C9-C10-C11: 120.0
- C10-C11-C12: 119.6

O=C=C(COc1ccccc1)[N+](=O)[O-]:

bond: length (Å)
- O1=C2: 1.148
- C2=C3: 1.334
- C3-C4: 1.491
- C4-O5: 1.414
- O5-C6: 1.368
- C6:C7: 1.391
- C7:C8: 1.395
- C8:C9: 1.386
- C9:C10: 1.394
- C10:C11: 1.385
- C3-N12: 1.435
- N12=O13: 1.230
- N12-O14: 1.218
- C11:C6: 1.394

angle: value (degrees)
- O1-C2-C3: 177.1
- C2-C3-C4: 125.8
- C2-C3-N12: 113.2
- C4-C3-N12: 120.9
- C3-C4-O5: 113.1
- C4-O5-C6: 117.7
- O5-C6-C7: 124.6
- O5-C6-C11: 115.3
- C7-C6-C11: 120.1
- C6-C7-C8: 119.4
- C7-C8-C9: 120.8
- C8-C9-C10: 119.3
- C9-C10-C11: 120.5
- C10-C11-C6: 119.9

C(=CCc1ccccc1)=CCc1ccco1:

bond: length (Å)
- C1=C2: 1.308
- C2-C3: 1.513
- C3-C4: 1.503
- C4:C5: 1.394
- C5:C6: 1.390
- C6:C7: 1.391
- C7:C8: 1.391
- C8:C9: 1.392
- C1=C10: 1.308
- C10-C11: 1.504
- C11-C12: 1.489
- C12:C13: 1.356
- C13:C14: 1.434
- C14:C15: 1.353
- C15:O16: 1.362
- C9:C4: 1.394
- O16:C12: 1.364

angle: value (degrees)
- C2-C1-C10: 178.9
- C1-C2-C3: 124.5
- C2-C3-C4: 114.1
- C3-C4-C5: 120.5
- C3-C4-C9: 120.9
- C5-C4-C9: 118.7
- C4-C5-C6: 120.8
- C5-C6-C7: 120.0
- C6-C7-C8: 119.6
- C7-C8-C9: 120.1
- C8-C9-C4: 120.7
- C1-C10-C11: 123.7
- C10-C11-C12: 110.8
- C11-C12-C13: 133.1